Bond dissociation enthalpies of COc1cccc(C=CCC=O)c1 (computed, gas phase, 298.15 K, from a machine-learned potential, ±0.6 kcal/mol)

| bond | radicals formed | bond dissociation enthalpy (kcal/mol) |
| --- | --- | --- |
| C-C | COc1c[c]ccc1 + [CH]=CCC=O | 116.8 |
| C-H | COc1cc[c]c(C=CCC=O)c1 + [H] | 113.9 |
| C-H | COc1[c]ccc(C=CCC=O)c1 + [H] | 113.2 |
| C-H | COc1c[c]cc(C=CCC=O)c1 + [H] | 112.7 |
| C-H | COc1[c]c(C=CCC=O)ccc1 + [H] | 112.4 |
| C-H | COc1cccc(C=[C]CC=O)c1 + [H] | 108.8 |
| C-H | COc1cccc([C]=CCC=O)c1 + [H] | 104.5 |
| C-O | C[O] + O=CCC=Cc1c[c]ccc1 | 102.1 |
| C-H | [CH2]Oc1cccc(C=CCC=O)c1 + [H] | 98.0 |
| C-C | [CH]=Cc1cccc(OC)c1 + [CH2]C=O | 93.6 |
| C-H | COc1cccc(C=CC[C]=O)c1 + [H] | 89.0 |
| C-H | COc1cccc(C=C[CH]C=O)c1 + [H] | 75.4 |
| C-O | [CH3] + [O]c1cccc(C=CCC=O)c1 | 65.2 |
| C-C | [CH2]C=Cc1cccc(OC)c1 + [CH]=O | 64.1 |